A relaxed molecule: calculated positions (Å); atoms in the order of the SMILES, hydrogens last

18
C7H9FO
O 0.42 2.55 -2.29
C 0.70 1.49 -1.78
C -0.24 0.73 -0.86
C -0.24 -0.73 -1.19
C -0.16 -1.69 -0.26
C -0.07 -1.41 1.21
C -0.49 0.02 1.53
C 0.16 1.00 0.59
F 1.55 0.85 0.70
H 1.68 1.02 -1.96
H -1.23 1.17 -1.02
H -0.31 -1.01 -2.23
H -0.15 -2.73 -0.58
H -0.70 -2.11 1.75
H 0.95 -1.58 1.55
H -0.23 0.28 2.56
H -1.57 0.13 1.43
H -0.06 2.03 0.85

Bonds of each atom but hydrogen, with their lengths:
O1: C2 1.21
C2: O1 1.21, C3 1.52, H10 1.10
C3: C2 1.52, C4 1.50, C8 1.53, H11 1.10
C4: C3 1.50, C5 1.34, H12 1.08
C5: C4 1.34, C6 1.50, H13 1.09
C6: C5 1.50, C7 1.52, H14 1.09, H15 1.09
C7: C6 1.52, C8 1.51, H16 1.09, H17 1.09
C8: C3 1.53, C7 1.51, F9 1.40, H18 1.08
F9: C8 1.40

Double bonds: O1=C2, C4=C5

SMILES: O=C[C@H]1C=CCC[C@H]1F